**Computed bond dissociation enthalpy by substituent (gas phase, 298.15 K, from a machine-learned potential, ±0.5 kcal/mol)**

substituent,molecule,product,bond dissociation enthalpy (kcal/mol)
dimethylphosphino,CP(C)[SiH2]COC(F)(F)F,CP(C)[SiH2] + [CH2]OC(F)(F)F,80.7
dihydroxyboryl,OB(O)[SiH2]COC(F)(F)F,OB(O)[SiH2] + [CH2]OC(F)(F)F,81.8
H,FC(F)(F)OC[SiH3],[CH2]OC(F)(F)F + [SiH3],82.8
bromo,FC(F)(F)OC[SiH2]Br,[CH2]OC(F)(F)F + [SiH2]Br,83.6
dimethylamino,CN(C)[SiH2]COC(F)(F)F,CN(C)[SiH2] + [CH2]OC(F)(F)F,83.3

substituent,molecule,product,bond dissociation enthalpy (kcal/mol)
isopropyl,CC(C)CC(=O)c1cccc(C(C)C)c1,CC(C)CC(=O)c1c[c]cc(C(C)C)c1 + [H],112.6
chloro,CC(C)c1cccc(C(=O)CCl)c1,CC(C)c1c[c]cc(C(=O)CCl)c1 + [H],112.7
trifluoromethyl,CC(C)c1cccc(C(=O)CC(F)(F)F)c1,CC(C)c1c[c]cc(C(=O)CC(F)(F)F)c1 + [H],112.9
phenyl,CC(C)c1cccc(C(=O)Cc2ccccc2)c1,CC(C)c1c[c]cc(C(=O)Cc2ccccc2)c1 + [H],112.4
H,CC(=O)c1cccc(C(C)C)c1,CC(=O)c1c[c]cc(C(C)C)c1 + [H],112.7

substituent,molecule,product,bond dissociation enthalpy (kcal/mol)
methyl,CCCC(O)CC,CCC[CH]O + [CH2]C,86.0
cyano,CCCC(O)CC#N,CCC[CH]O + [CH2]C#N,81.4
dimethylamino,CCCC(O)CN(C)C,CCC[CH]O + [CH2]N(C)C,81.1
formyl,CCCC(O)CC=O,CCC[CH]O + [CH2]C=O,81.7
acetamido,CCCC(O)CNC(C)=O,CCC[CH]O + [CH2]NC(C)=O,82.6